Calculated reaction enthalpies from bond strengths (gas phase, 298.15 K, bond dissociation enthalpies in kcal/mol, machine-learned potential, ±0.5 kcal/mol)

CN(C)CNc1ccccc1 + Cl -> CN(C)C(Cl)Nc1ccccc1 + [H][H]
Broken: C-H in CN(C)CNc1ccccc1 90.2, Cl-H in Cl 103.0
Formed: C-Cl in CN(C)C(Cl)Nc1ccccc1 81.2, H-H in [H][H] 104.1
ΔH = 193.2 - 185.3 = 7.9 kcal/mol

C=CCC=COc1ccccc1 + OO -> O + C=CCC=C(O)Oc1ccccc1
Broken: H-C in C=CCC=COc1ccccc1 108.9, O-O in OO 50.1
Formed: H-O in O 118.6, C-O in C=CCC=C(O)Oc1ccccc1 110.0
ΔH = 159.0 - 228.6 = -69.6 kcal/mol

O=C(O)C1NC1O + C -> CO + O=CC1NC1O
Broken: O-C in O=C(O)C1NC1O 110.6, C-H in C 104.7
Formed: O-C in CO 91.8, C-H in O=CC1NC1O 91.4
ΔH = 215.3 - 183.2 = 32.1 kcal/mol